Computed conformers (isolated molecules, atoms numbered as in the SMILES, hydrogens last, ±0.4 kJ/mol)

O=C(OC/C=N\OC#CC1CCCCC1)c1cccc(S)c1

conformer: shape, energy above the lowest (kJ/mol)
1: O1-C2-O3-C4 -2°; C2-O3-C4-C5 75°; O3-C4-C5-N6 172°; C5-N6-O7-C8 -178°; O1-C2-C16-C17 -179°; C9 on C10 equatorial, 0.0
2: O1-C2-O3-C4 -2°; C2-O3-C4-C5 74°; O3-C4-C5-N6 171°; C5-N6-O7-C8 -177°; O1-C2-C16-C17 -2°; C9 on C10 equatorial, 0.6
3: O1-C2-O3-C4 2°; C2-O3-C4-C5 -73°; O3-C4-C5-N6 -177°; C5-N6-O7-C8 -176°; O1-C2-C16-C17 1°; C9 on C10 equatorial, 0.9
4: O1-C2-O3-C4 -2°; C2-O3-C4-C5 75°; O3-C4-C5-N6 167°; C5-N6-O7-C8 -174°; O1-C2-C16-C17 -2°; C9 on C10 axial, 1.9
5: O1-C2-O3-C4 0°; C2-O3-C4-C5 179°; O3-C4-C5-N6 -179°; C5-N6-O7-C8 179°; O1-C2-C16-C17 179°; C9 on C10 axial, 2.3

O=C(OC/C=N/c1cnccn1)N1CCOC1

1: O1-C2-O3-C4 27°; C2-O3-C4-C5 72°; O3-C4-C5-N6 -1°; C5-N6-C7-C8 170°; O1-C2-N13-C14 -12°, 0.0
2: O1-C2-O3-C4 22°; C2-O3-C4-C5 72°; O3-C4-C5-N6 -1°; C5-N6-C7-C8 161°; O1-C2-N13-C14 -157°, 0.3
3: O1-C2-O3-C4 17°; C2-O3-C4-C5 75°; O3-C4-C5-N6 -4°; C5-N6-C7-C8 153°; O1-C2-N13-C14 -13°, 0.6
4: O1-C2-O3-C4 11°; C2-O3-C4-C5 76°; O3-C4-C5-N6 -2°; C5-N6-C7-C8 151°; O1-C2-N13-C14 180°, 2.9
5: O1-C2-O3-C4 -1°; C2-O3-C4-C5 81°; O3-C4-C5-N6 138°; C5-N6-C7-C8 -155°; O1-C2-N13-C14 -167°, 4.3

O=C(OCC[C@@H]1C[C@@H](/C=N/O)S[C@@H]1S)c1cccc2ccccc12

1: O1-C2-O3-C4 -4°; C2-O3-C4-C5 -70°; O3-C4-C5-C6 -37°; C4-C5-C6-C7 -54°; C7-C8-C9-N10 -5°, 0.0
2: O1-C2-O3-C4 -2°; C2-O3-C4-C5 -180°; O3-C4-C5-C6 58°; C4-C5-C6-C7 -167°; C7-C8-C9-N10 1°, 3.1
3: O1-C2-O3-C4 -1°; C2-O3-C4-C5 -179°; O3-C4-C5-C6 -64°; C4-C5-C6-C7 -165°; C7-C8-C9-N10 -5°, 4.8
4: O1-C2-O3-C4 -2°; C2-O3-C4-C5 -78°; O3-C4-C5-C6 -53°; C4-C5-C6-C7 -63°; C7-C8-C9-N10 -123°, 5.5
5: O1-C2-O3-C4 3°; C2-O3-C4-C5 82°; O3-C4-C5-C6 75°; C4-C5-C6-C7 -63°; C7-C8-C9-N10 -126°, 7.8

O=C(OCC[C@@H]1C[C@@H](/C=N/O)S[C@H]1S)c1cccc2ccccc12

1: O1-C2-O3-C4 9°; C2-O3-C4-C5 122°; O3-C4-C5-C6 -56°; C4-C5-C6-C7 -60°; C7-C8-C9-N10 -4°, 0.0
2: O1-C2-O3-C4 4°; C2-O3-C4-C5 79°; O3-C4-C5-C6 75°; C4-C5-C6-C7 -58°; C7-C8-C9-N10 -126°, 8.9
3: O1-C2-O3-C4 -1°; C2-O3-C4-C5 83°; O3-C4-C5-C6 -178°; C4-C5-C6-C7 -66°; C7-C8-C9-N10 -125°, 11.6
4: O1-C2-O3-C4 1°; C2-O3-C4-C5 -179°; O3-C4-C5-C6 -174°; C4-C5-C6-C7 -63°; C7-C8-C9-N10 -126°, 12.2
5: O1-C2-O3-C4 5°; C2-O3-C4-C5 78°; O3-C4-C5-C6 60°; C4-C5-C6-C7 50°; C7-C8-C9-N10 -125°, 12.3